**Calculated bond dissociation enthalpies (isolated molecules, 298.15 K, some bonds left out, ±0.6 kcal/mol)**

**C=Cc1coc(C(C)=O)n1**

bond: radicals formed; bond dissociation enthalpy (kcal/mol)
C-C: vinyl radical ([CH]=C) + CC(=O)c1n[c]co1; 124.4
C-C: C=Cc1co[c]n1 + acetyl radical (C[C]=O); 103.0
C-C: C=Cc1coc([C]=O)n1 + methyl radical ([CH3]); 89.2
C-H: [CH]=Cc1coc(C(C)=O)n1 + hydrogen atom ([H]); 112.9
C-H: C=[C]c1coc(C(C)=O)n1 + hydrogen atom ([H]); 110.5
C-H: C=Cc1[c]oc(C(C)=O)n1 + hydrogen atom ([H]); 121.2
C-H: [CH2]C(=O)c1nc(C=C)co1 + hydrogen atom ([H]); 95.7

**O=Cc1cccc(C(=O)OCO)c1**

C-C: formyl radical ([CH]=O) + O=C(OCO)c1c[c]ccc1; 98.9
C-C: O=Cc1c[c]ccc1 + O=[C]OCO; 108.4
C-O: O=[C]c1cccc(C=O)c1 + [O]CO; 100.0
C-O: [O]C(=O)c1cccc(C=O)c1 + [CH2]O; 93.7
C-O: [CH2]OC(=O)c1cccc(C=O)c1 + hydroxyl radical ([OH]); 100.5
C-H: O=[C]c1cccc(C(=O)OCO)c1 + hydrogen atom ([H]); 91.3
C-H: O=Cc1[c]ccc(C(=O)OCO)c1 + hydrogen atom ([H]); 113.9
C-H: O=Cc1c[c]cc(C(=O)OCO)c1 + hydrogen atom ([H]); 113.3
C-H: O=Cc1cc[c]c(C(=O)OCO)c1 + hydrogen atom ([H]); 114.1
C-H: O=Cc1cccc(C(=O)O[CH]O)c1 + hydrogen atom ([H]); 98.1
O-H: [O]COC(=O)c1cccc(C=O)c1 + hydrogen atom ([H]); 107.6
C-H: O=Cc1[c]c(C(=O)OCO)ccc1 + hydrogen atom ([H]); 114.6

**COc1ccc(-c2c[nH]c(=O)nc2N)cc1**

C-O: methyl radical ([CH3]) + Nc1nc(=O)[nH]cc1-c1ccc([O])cc1; 64.4
C-O: methoxy radical (C[O]) + Nc1nc(=O)[nH]cc1-c1cc[c]cc1; 102.3
C-C: COc1cc[c]cc1 + Nc1[c]c[nH]c(=O)n1; 122.5
C-N: COc1ccc(-c2[c]nc(=O)[nH]c2)cc1 + amino radical ([NH2]); 106.5
C-H: [CH2]Oc1ccc(-c2c[nH]c(=O)nc2N)cc1 + hydrogen atom ([H]); 97.9
C-H: COc1[c]cc(-c2c[nH]c(=O)nc2N)cc1 + hydrogen atom ([H]); 112.6
C-H: COc1c[c]c(-c2c[nH]c(=O)nc2N)cc1 + hydrogen atom ([H]); 112.3
C-H: COc1ccc(-c2[c][nH]c(=O)nc2N)cc1 + hydrogen atom ([H]); 112.6
N-H: COc1ccc(C2=C[N]C(=O)N=C2N)cc1 + hydrogen atom ([H]); 98.3
N-H: COc1ccc(-c2c[nH]c(=O)nc2[NH])cc1 + hydrogen atom ([H]); 107.1

**Cc1ccc2nc(-c3ccccc3)[nH]c2c1**

C-C: methyl radical ([CH3]) + [c]1ccc2nc(-c3ccccc3)[nH]c2c1; 103.4
C-C: Cc1ccc2n[c][nH]c2c1 + phenyl radical ([c]1ccccc1); 124.2
C-H: [CH2]c1ccc2nc(-c3ccccc3)[nH]c2c1 + hydrogen atom ([H]); 88.6
C-H: Cc1[c]cc2nc(-c3ccccc3)[nH]c2c1 + hydrogen atom ([H]); 112.9
C-H: Cc1c[c]c2nc(-c3ccccc3)[nH]c2c1 + hydrogen atom ([H]); 114.3
C-H: Cc1ccc2nc(-c3[c]cccc3)[nH]c2c1 + hydrogen atom ([H]); 111.3
C-H: Cc1ccc2nc(-c3c[c]ccc3)[nH]c2c1 + hydrogen atom ([H]); 112.8
C-H: Cc1ccc2nc(-c3cc[c]cc3)[nH]c2c1 + hydrogen atom ([H]); 113.0
N-H: Cc1ccc2c(c1)[N]C(c1ccccc1)=N2 + hydrogen atom ([H]); 93.8
C-H: Cc1[c]c2[nH]c(-c3ccccc3)nc2cc1 + hydrogen atom ([H]); 113.4

**CCC1CCOC(C(=O)Nc2ccncn2)S1**

C-C: methyl radical ([CH3]) + [CH2]C1CCOC(C(=O)Nc2ccncn2)S1; 89.5
C-C: ethyl radical ([CH2]C) + O=C(Nc1ccncn1)C1OCC[CH]S1; 83.3
C-C: CCC1CCO[CH]S1 + O=[C]Nc1ccncn1; 81.4
C-N: CCC1CCOC([C]=O)S1 + [NH]c1ccncn1; 94.0
C-N: CCC1CCOC(C([NH])=O)S1 + [c]1ccncn1; 114.1
C-H: [CH2]CC1CCOC(C(=O)Nc2ccncn2)S1 + hydrogen atom ([H]); 101.5
C-H: C[CH]C1CCOC(C(=O)Nc2ccncn2)S1 + hydrogen atom ([H]); 98.0
C-H: CC[C]1CCOC(C(=O)Nc2ccncn2)S1 + hydrogen atom ([H]); 93.1
C-H: CCC1[CH]COC(C(=O)Nc2ccncn2)S1 + hydrogen atom ([H]); 99.7
C-H: CCC1CCO[C](C(=O)Nc2ccncn2)S1 + hydrogen atom ([H]); 87.1
N-H: CCC1CCOC(C(=O)[N]c2ccncn2)S1 + hydrogen atom ([H]); 111.6
C-H: CCC1CCOC(C(=O)Nc2[c]cncn2)S1 + hydrogen atom ([H]); 115.1
C-H: CCC1CCOC(C(=O)Nc2c[c]ncn2)S1 + hydrogen atom ([H]); 107.6
C-H: CCC1CCOC(C(=O)Nc2ccn[c]n2)S1 + hydrogen atom ([H]); 108.8

**CC(=O)OCNC(=O)OCN(C)C**

C-C: methyl radical ([CH3]) + CN(C)COC(=O)NCO[C]=O; 94.8
C-O: acetyl radical (C[C]=O) + CN(C)COC(=O)NC[O]; 101.0
C-O: CC([O])=O + [CH2]NC(=O)OCN(C)C; 87.7
C-N: [CH2]OC(C)=O + CN(C)COC([NH])=O; 99.8
C-N: CC(=O)OC[NH] + CN(C)CO[C]=O; 102.7
C-O: CC(=O)OCN[C]=O + CN(C)C[O]; 100.8
C-O: CC(=O)OCNC([O])=O + [CH2]N(C)C; 86.8
C-N: [CH2]OC(=O)NCOC(C)=O + C[N]C; 84.4
C-N: C[N]COC(=O)NCOC(C)=O + methyl radical ([CH3]); 82.8
C-H: [CH2]C(=O)OCNC(=O)OCN(C)C + hydrogen atom ([H]); 98.5
C-H: CC(=O)O[CH]NC(=O)OCN(C)C + hydrogen atom ([H]); 98.9
N-H: CC(=O)OC[N]C(=O)OCN(C)C + hydrogen atom ([H]); 112.1
C-H: CC(=O)OCNC(=O)O[CH]N(C)C + hydrogen atom ([H]); 97.0
C-H: [CH2]N(C)COC(=O)NCOC(C)=O + hydrogen atom ([H]); 94.7

**C=Cc1ccc(C2CC2)nn1**

C-C: vinyl radical ([CH]=C) + [c]1ccc(C2CC2)nn1; 113.9
C-C: C=Cc1cc[c]nn1 + [CH]1CC1; 112.6
C-H: [CH]=Cc1ccc(C2CC2)nn1 + hydrogen atom ([H]); 111.9
C-H: C=[C]c1ccc(C2CC2)nn1 + hydrogen atom ([H]); 106.3
C-H: C=Cc1[c]cc(C2CC2)nn1 + hydrogen atom ([H]); 110.1
C-H: C=Cc1c[c]c(C2CC2)nn1 + hydrogen atom ([H]); 111.0
C-H: C=Cc1ccc([C]2CC2)nn1 + hydrogen atom ([H]); 100.5
C-H: C=Cc1ccc(C2[CH]C2)nn1 + hydrogen atom ([H]); 109.8

**CN(C)c1ccc2cccc(C#N)c2c1**

C-N: methyl radical ([CH3]) + C[N]c1ccc2cccc(C#N)c2c1; 70.3
C-N: C[N]C + N#Cc1cccc2cc[c]cc12; 96.7
C-C: CN(C)c1ccc2ccc[c]c2c1 + [C]#N; 135.9
C-H: [CH2]N(C)c1ccc2cccc(C#N)c2c1 + hydrogen atom ([H]); 90.1
C-H: CN(C)c1[c]cc2cccc(C#N)c2c1 + hydrogen atom ([H]); 111.0
C-H: CN(C)c1c[c]c2cccc(C#N)c2c1 + hydrogen atom ([H]); 113.1
C-H: CN(C)c1ccc2[c]ccc(C#N)c2c1 + hydrogen atom ([H]); 113.0
C-H: CN(C)c1ccc2c[c]cc(C#N)c2c1 + hydrogen atom ([H]); 113.7
C-H: CN(C)c1ccc2cc[c]c(C#N)c2c1 + hydrogen atom ([H]); 114.1
C-H: CN(C)c1[c]c2c(C#N)cccc2cc1 + hydrogen atom ([H]); 113.2